**Acidities of CC(=O)N1CC1CN, calculated (gas phase, 298.15 K, ±0.5 kcal/mol)**

ion formed: atom; deprotonation enthalpy (kcal/mol)
[CH2-]C(=O)N1CC1CN: C; 365.8
CC(=O)N1CC1C[NH-]: N; 386.9